Conformers, calculated (isolated molecules, atoms numbered as in the SMILES, hydrogens last, ±0.4 kJ/mol):

C/N=C(/CCl)C[Si](C)(C)C:

conformer: shape | energy above the lowest (kJ/mol)
1: N2-C3-C4-Cl5 -120°; N2-C3-C6-Si7 -96°; C3-C6-Si7-C8 -61° | 0.00
2: N2-C3-C4-Cl5 126°; N2-C3-C6-Si7 98°; C3-C6-Si7-C8 -57° | 0.31
3: N2-C3-C4-Cl5 128°; N2-C3-C6-Si7 -82°; C3-C6-Si7-C8 126° | 0.68
4: N2-C3-C4-Cl5 11°; N2-C3-C6-Si7 -92°; C3-C6-Si7-C8 -103° | 14.63

O[C@H](c1ccc2ccccc2c1)[C@H]1CCc2ncnnc21:

1: H22-O1-C2-C3 174°; O1-C2-C3-C4 -46°; O1-C2-C13-C14 -180°; hydrogen bond O1-H···N20 2.07 Å | 0.00
2: H22-O1-C2-C3 175°; O1-C2-C3-C4 147°; O1-C2-C13-C14 -180°; hydrogen bond O1-H···N20 2.07 Å | 1.66
3: H22-O1-C2-C3 -58°; O1-C2-C3-C4 156°; O1-C2-C13-C14 67° | 4.19
4: H22-O1-C2-C3 -60°; O1-C2-C3-C4 -29°; O1-C2-C13-C14 68° | 4.65
5: H22-O1-C2-C3 162°; O1-C2-C3-C4 -49°; O1-C2-C13-C14 180°; hydrogen bond O1-H···N20 2.10 Å | 6.82

NC[C@H](O)/C=C/CO:

1: H9-N1-C2-C3 -167°; N1-C2-C3-O4 54°; C2-C3-O4-H14 -36°; C2-C3-C5-C6 121°; C5-C6-C7-O8 4°; hydrogen bond O4-H···N1 2.15 Å | 0.00
2: H9-N1-C2-C3 -79°; N1-C2-C3-O4 -52°; C2-C3-O4-H14 36°; C2-C3-C5-C6 -113°; C5-C6-C7-O8 5°; hydrogen bond O4-H···N1 2.14 Å | 0.69
3: H9-N1-C2-C3 79°; N1-C2-C3-O4 54°; C2-C3-O4-H14 -40°; C2-C3-C5-C6 -16°; C5-C6-C7-O8 -117°; hydrogen bond O4-H···N1 2.17 Å | 3.21
4: H9-N1-C2-C3 -79°; N1-C2-C3-O4 -52°; C2-C3-O4-H14 36°; C2-C3-C5-C6 -109°; C5-C6-C7-O8 -123°; hydrogen bond O4-H···N1 2.14 Å | 4.32
5: H9-N1-C2-C3 162°; N1-C2-C3-O4 -54°; C2-C3-O4-H14 38°; C2-C3-C5-C6 119°; C5-C6-C7-O8 -123°; hydrogen bond O4-H···N1 2.17 Å | 5.54

NC[C@H](O)/C=C\CO:

1: H9-N1-C2-C3 156°; N1-C2-C3-O4 55°; C2-C3-O4-H14 -81°; C2-C3-C5-C6 94°; C5-C6-C7-O8 -18°; hydrogen bond O4-H···O8 1.79 Å; hydrogen bond O8-H···N1 1.88 Å | 0.00
2: H9-N1-C2-C3 -81°; N1-C2-C3-O4 -52°; C2-C3-O4-H14 37°; C2-C3-C5-C6 88°; C5-C6-C7-O8 81°; hydrogen bond O4-H···N1 2.13 Å; hydrogen bond O8-H···O4 2.02 Å | 6.82
3: H9-N1-C2-C3 -65°; N1-C2-C3-O4 57°; C2-C3-O4-H14 -171°; C2-C3-C5-C6 84°; C5-C6-C7-O8 -96°; hydrogen bond O8-H···N1 2.02 Å | 10.00
4: H9-N1-C2-C3 53°; N1-C2-C3-O4 -58°; C2-C3-O4-H14 -178°; C2-C3-C5-C6 -111°; C5-C6-C7-O8 -129° | 18.12

CC(C)(C)c1ccc(CO)cn1:

1: C1-C2-C5-C6 121°; C7-C8-C9-O10 -48°; C8-C9-O10-H26 -58° | 0.00
2: C1-C2-C5-C6 0°; C7-C8-C9-O10 21°; C8-C9-O10-H26 -176° | 3.69
3: C1-C2-C5-C6 -60°; C7-C8-C9-O10 -22°; C8-C9-O10-H26 176° | 7.39

C#CCOC(=O)OCC:

1: C2-C3-O4-C5 -80°; C3-O4-C5-O6 -4°; O4-C5-O7-C8 -179°; C5-O7-C8-C9 81° | 0.00
2: C2-C3-O4-C5 80°; C3-O4-C5-O6 4°; O4-C5-O7-C8 -180°; C5-O7-C8-C9 -178° | 0.10
3: C2-C3-O4-C5 -80°; C3-O4-C5-O6 -4°; O4-C5-O7-C8 178°; C5-O7-C8-C9 -82° | 0.29
4: C2-C3-O4-C5 -180°; C3-O4-C5-O6 0°; O4-C5-O7-C8 180°; C5-O7-C8-C9 179° | 0.53
5: C2-C3-O4-C5 180°; C3-O4-C5-O6 1°; O4-C5-O7-C8 -178°; C5-O7-C8-C9 83° | 0.71